Computed reaction energies (isolated molecules, 298.15 K, ±0.03 eV)

| reaction | heat of reaction (eV) | Gibbs energy of reaction (eV) |
| --- | --- | --- |
| COCN1CC1C1CO1 + chlorine (ClCl) → ClCOCN1CC1C1CO1 + hydrogen chloride (Cl) | -1.415 | -1.355 |
| C=C(C)C1CCC(C(C)(C)C)C1 + chlorine (ClCl) → C=C(C)C1(Cl)CCC(C(C)(C)C)C1 + hydrogen chloride (Cl) | -1.437 | -1.397 |
| ClC1CCOC1 + water (O) → OC1CCOC1 + hydrogen chloride (Cl) | 0.185 | 0.220 |
| COc1ccc2c(C(N)=O)c[nH]c2c1 + chlorine (ClCl) → NC(=O)c1c[nH]c2cc(OCCl)ccc12 + hydrogen chloride (Cl) | -1.316 | -1.278 |
| O=CC1CC(=O)N(C(F)(F)F)C1 + methanol (CO) → COC(O)C1CC(=O)N(C(F)(F)F)C1 | -0.616 | -0.062 |
| CC(=O)OCCCCN=[N+]=[N-] + chlorine (ClCl) → CC(=O)OCC(Cl)CCN=[N+]=[N-] + hydrogen chloride (Cl) | -1.293 | -1.278 |
| CC(=O)Oc1c[nH]c(F)n1 + water (O) → acetic acid (CC(=O)O) + Oc1c[nH]c(F)n1 | -0.095 | -0.154 |
| COC(=O)CC#CCC1CC1 + chlorine (ClCl) → COC(=O)CC#CCC1(Cl)CC1 + hydrogen chloride (Cl) | -1.321 | -1.285 |